# Calculated geometry (isolated molecules, Å, at the energy minimum)

32
C12H19P
H -2.795 -2.905 -1.706
H 2.299 2.142 -2.052
H -4.911 -1.615 1.533
C -3.222 -2.802 -0.710
H 3.531 2.690 -0.917
H -3.202 -1.757 1.985
C 2.288 1.126 -0.125
H -2.175 1.179 -1.625
C -0.801 -1.018 0.535
H 3.172 -0.864 0.020
C -1.790 -0.419 -0.254
H -3.969 -0.161 1.872
H -2.551 -3.266 0.013
H 2.540 0.648 1.990
C 0.855 0.608 -0.190
H 3.027 -0.255 -1.629
H 1.954 2.283 1.684
P -3.515 -1.021 -0.354
H 4.276 0.387 -0.553
C 3.247 0.029 -0.600
H -4.177 -3.328 -0.692
H 0.101 2.069 -1.575
H -1.037 -1.889 1.134
C 0.490 -0.516 0.565
C 2.626 1.504 1.322
H 3.649 1.877 1.381
H 1.854 3.184 -0.693
C -0.130 1.202 -0.974
C -1.430 0.696 -1.005
C 2.496 2.358 -1.002
C -3.927 -1.157 1.434
H 1.226 -1.008 1.186

Structure: CP(C)c1ccc(C(C)(C)C)cc1

21
C7H10BNO2
C -0.873 -0.898 -1.186
C 0.103 0.774 1.058
H 1.097 -1.020 1.425
C 1.214 2.068 2.914
H 2.234 2.654 -1.369
H 0.195 -2.391 -0.161
C 0.937 1.531 0.111
N 0.287 -0.661 0.949
H -0.945 0.971 0.813
H 1.310 2.296 3.965
O -0.915 -3.168 -2.271
B -1.296 -1.854 -2.313
H -1.153 0.150 -1.209
H -0.314 0.653 3.198
O -2.050 -1.464 -3.395
C 1.629 2.131 -0.671
C 0.324 1.174 2.494
H 1.854 2.591 2.218
H -1.239 -3.646 -3.036
C -0.119 -1.354 -0.164
H -2.279 -0.536 -3.370

Structure: C#C[C@H](C=C)N/C=C/B(O)O

21
C7H10BNO2
C -0.924 -1.727 0.836
H -3.316 -0.989 1.180
H 3.353 0.108 -0.657
H -0.016 -0.525 2.275
C -3.092 -0.012 1.583
H 1.953 -0.417 1.167
N 0.206 0.392 0.453
C -0.610 -0.390 1.365
H -3.919 0.621 1.870
C 1.531 0.083 0.302
O 2.611 1.318 -3.136
O 0.484 1.381 -2.181
H -1.338 -3.776 -0.041
C -1.838 0.404 1.730
B 1.811 1.040 -2.057
H -0.260 0.711 -0.386
C -1.147 -2.816 0.370
H -1.621 1.387 2.127
C 2.310 0.380 -0.764
H 0.302 1.770 -3.039
H 3.521 1.057 -2.998

Structure: C#C[C@H](C=C)N/C=C\B(O)O

25
C12H10ClNO
C 1.154 -0.970 1.441
C 3.696 -0.628 1.553
H 1.322 0.825 0.092
H 2.442 -1.868 2.902
C 2.403 -1.042 2.209
H 2.626 1.162 2.310
C -1.447 0.081 -0.883
C -0.476 -0.426 0.079
H 4.578 -1.199 1.798
C -3.290 1.049 -2.721
C 3.091 0.236 2.614
C 0.765 -0.019 0.456
H -0.217 1.731 -1.512
C -3.595 -0.084 -1.980
C -2.672 -0.565 -1.062
H 3.640 -0.289 0.529
O -0.820 -1.528 0.768
H -2.900 -1.446 -0.481
N 0.221 -1.869 1.633
H 3.560 0.258 3.585
C -1.161 1.220 -1.639
C -2.077 1.708 -2.558
Cl -4.437 1.654 -3.865
H -4.543 -0.580 -2.122
H -1.860 2.588 -3.145

Structure: Clc1ccc(-c2cc(C3CC3)no2)cc1

21
C7H10N2O2
C 0.488 -0.845 3.433
H 0.869 0.293 -2.479
H -2.008 0.025 0.158
H -2.090 1.107 -2.055
H 1.991 -2.486 3.354
C -0.217 -0.210 2.362
H 1.009 3.055 -4.239
C 0.216 -0.819 1.211
C -1.083 0.323 -0.340
H 0.396 -0.615 4.480
O -0.080 -0.655 -0.097
H 1.585 -2.363 0.855
N 1.132 -1.774 1.527
H -0.938 0.583 2.437
C -1.281 0.411 -1.839
H -0.760 1.285 0.067
H -1.569 -0.575 -2.209
O 1.166 2.229 -3.777
N -0.084 1.959 -3.202
C 1.306 -1.798 2.896
C -0.048 0.871 -2.543

Structure: O/N=C/CCOc1ccc[nH]1

12
C3H5N3O
C -0.898 1.464 1.441
C 0.043 0.268 0.011
N -0.737 -0.496 0.786
O 0.602 -1.674 -1.159
N -0.029 1.527 0.394
N -1.358 0.259 1.721
H -1.196 2.326 2.010
H -0.881 -1.488 0.725
C 0.856 -0.279 -1.108
H 0.566 0.218 -2.036
H 1.910 -0.069 -0.920
H 1.121 -2.055 -1.867

Structure: OCc1ncn[nH]1